## Effects of one substituent (calculated, gas phase, 298.15 K, from a machine-learned potential, ±2 kJ/mol)

### Hydration of the carbonyl group with O

substituent	molecule	product	reaction enthalpy (kJ/mol)
diazomethyl	CC(C)CC(=O)CC=[N+]=[N-]	CC(C)CC(O)(O)CC=[N+]=[N-]	-23
ethynyl	C#CCC(=O)CC(C)C	C#CCC(O)(O)CC(C)C	-21
H	CC(=O)CC(C)C	CC(C)CC(C)(O)O	-14
4-chlorophenyl	CC(C)CC(=O)Cc1ccc(Cl)cc1	CC(C)CC(O)(O)Cc1ccc(Cl)cc1	-17
tert-butyl	CC(C)CC(=O)CC(C)(C)C	CC(C)CC(O)(O)CC(C)(C)C	1
chloro	CC(C)CC(=O)CCl	CC(C)CC(O)(O)CCl	-25
cyclopropyl	CC(C)CC(=O)CC1CC1	CC(C)CC(O)(O)CC1CC1	-19
benzyl	CC(C)CC(=O)CCc1ccccc1	CC(C)CC(O)(O)CCc1ccccc1	-12

### Proton affinity

substituent	molecule	product	proton affinity (kJ/mol)
cyclopropyl	O=Cc1c[nH]c(C2CC2)n1	O=Cc1c[nH]c(C2CC2)[nH+]1	948
tert-butyl	CC(C)(C)c1nc(C=O)c[nH]1	CC(C)(C)c1[nH]cc(C=O)[nH+]1	955
formyl	O=Cc1c[nH]c(C=O)n1	O=Cc1c[nH]c(C=O)[nH+]1	877
trifluoromethyl	O=Cc1c[nH]c(C(F)(F)F)n1	O=Cc1c[nH]c(C(F)(F)F)[nH+]1	872
methylthio	CSc1nc(C=O)c[nH]1	CSc1[nH]cc(C=O)[nH+]1	934
methoxy	COc1nc(C=O)c[nH]1	COc1[nH]cc(C=O)[nH+]1	926
nitro	O=Cc1c[nH]c([N+](=O)[O-])n1	O=Cc1c[nH]c([N+](=O)[O-])[nH+]1	846
acetamido	CC(=O)Nc1nc(C=O)c[nH]1	CC(=O)Nc1[nH]cc(C=O)[nH+]1	931